Bond lengths and angles of C=C[C@@H](OC/C=C/[C@H]1CO1)[S@@](C)=O, calculated (gas phase, atoms numbered as in the SMILES, hydrogens last)

| bond | length (Å) |
| --- | --- |
| C1=C2 | 1.332 |
| C2-C3 | 1.492 |
| C3-O4 | 1.394 |
| O4-C5 | 1.439 |
| C5-C6 | 1.493 |
| C6=C7 | 1.333 |
| C7-C8 | 1.479 |
| C8-C9 | 1.469 |
| C9-O10 | 1.427 |
| C3-S11 | 1.853 |
| S11-C12 | 1.800 |
| S11=O13 | 1.486 |
| O10-C8 | 1.425 |

| angle | value (degrees) |
| --- | --- |
| C1-C2-C3 | 123.3 |
| C2-C3-O4 | 110.8 |
| C2-C3-S11 | 110.6 |
| O4-C3-S11 | 106.9 |
| C3-O4-C5 | 115.0 |
| O4-C5-C6 | 111.5 |
| C5-C6-C7 | 122.7 |
| C6-C7-C8 | 123.7 |
| C7-C8-C9 | 121.3 |
| C7-C8-O10 | 116.8 |
| C9-C8-O10 | 59.1 |
| C8-C9-O10 | 58.9 |
| C9-O10-C8 | 62.0 |
| C3-S11-C12 | 96.9 |